Heats of reaction, computed (isolated molecules, 298.15 K, from a machine-learned potential, ±3 kJ/mol)

reaction: type | ΔH (kJ/mol) | Gibbs energy of reaction (kJ/mol)
NCC1CCCC(O)O1 + C = CC1CCCC(O)O1 + CN: exchange of groups with methane | 21 | 13
NCC1CCCC(O)O1 = NCC1CCCC(=O)O1 + [H][H]: loss of hydrogen from the alcohol | 35 | -5
NCC1CCCC(O)O1 + ClCl = NCC1CCCC(O)(Cl)O1 + Cl: chlorination of a saturated carbon | -151 | -147
NCC1CCCC(O)O1 = NCC1CCC=CO1 + O: loss of water | 59 | 10
NCC1CCCC(S)O1 + ClCl = NCC1OC(S)CCC1Cl + Cl: chlorination of a saturated carbon | -132 | -129
NCC1CCCC(S)O1 + ClCl = NCC1CCCC(S)(Cl)O1 + Cl: chlorination of a saturated carbon | -131 | -127
NCC1CCCC(S)O1 + C = CC1CCCC(S)O1 + CN: exchange of groups with methane | 20 | 11
NCC1CCCC(c2ccccc2)O1 + ClCl = NCC1CCCC(c2ccc(Cl)cc2)O1 + Cl: chlorination of the aromatic ring | -124 | -121
NCC1CCCC(c2ccccc2)O1 + ClCl = NCC1CCCC(c2ccccc2Cl)O1 + Cl: chlorination of the aromatic ring | -120 | -117
NCC1CCCC(c2ccccc2)O1 + O[N+](=O)[O-] = NCC1CCCC(c2ccc([N+](=O)[O-])cc2)O1 + O: nitration of the aromatic ring with nitric acid | -130 | -124
NCC1CCCC(c2ccccc2)O1 + C = CC1CCCC(c2ccccc2)O1 + CN: exchange of groups with methane | 22 | 13
NCC1CCCCO1 + ClCl = NCC1CCCC(Cl)O1 + Cl: chlorination of a saturated carbon | -144 | -142
NCC1CCCCO1 + ClCl = NCC1(Cl)CCCCO1 + Cl: chlorination of a saturated carbon | -140 | -136
NCC1CCCCO1 + C = CC1CCCCO1 + CN: exchange of groups with methane | 21 | 13
O=C(O)C1CCCC(Br)O1 + CN = CNC(=O)C1CCCC(Br)O1 + O: condensation of the acid with methylamine | -45 | -42
O=C(O)C1CCCC(Br)O1 + Cl = O=C(O)C1CCCC(Cl)O1 + Br: exchange of bromine for chlorine | 6 | 6
O=C(O)C1CCCC(Br)O1 + ClCl = O=C(O)C1CC(Cl)CC(Br)O1 + Cl: chlorination of a saturated carbon | -115 | -113
O=C(O)C1CCCC(Br)O1 = BrC1CCCCO1 + O=C=O: loss of carbon dioxide | -31 | -77
O=C(O)C1CCCC(Cc2ccccc2)O1 + O[N+](=O)[O-] = O=C(O)C1CCCC(Cc2ccc([N+](=O)[O-])cc2)O1 + O: nitration of the aromatic ring with nitric acid | -122 | -116
O=C(O)C1CCCC(Cc2ccccc2)O1 + CO = COC(=O)C1CCCC(Cc2ccccc2)O1 + O: esterification with methanol | -12 | -6
O=C(O)C1CCCC(Cc2ccccc2)O1 + ClCl = O=C(O)C1CCCC(Cc2ccc(Cl)cc2)O1 + Cl: chlorination of the aromatic ring | -122 | -119
O=C(O)C1CCCC(Cc2ccccc2)O1 + ClCl = O=C(O)C1CCCC(Cc2cccc(Cl)c2)O1 + Cl: chlorination of the aromatic ring | -119 | -115
O=C(O)C1CCCC(F)O1 + ClCl = O=C(O)C1CC(Cl)CC(F)O1 + Cl: chlorination of a saturated carbon | -124 | -122
O=C(O)C1CCCC(F)O1 + CO = COC(=O)C1CCCC(F)O1 + O: esterification with methanol | -16 | -12
O=C(O)C1CCCC(F)O1 + C = CC1CCCC(F)O1 + O=CO: exchange of groups with methane | 20 | 12
O=C(O)C1CCCC(F)O1 + CN = CNC(=O)C1CCCC(F)O1 + O: condensation of the acid with methylamine | -43 | -41
O=C(O)C1CCCC(O)O1 + ClCl = O=C(O)C1(Cl)CCCC(O)O1 + Cl: chlorination of a saturated carbon | -123 | -120
O=C(O)C1CCCC(O)O1 + CO = COC(=O)C1CCCC(O)O1 + O: esterification with methanol | -16 | -9
O=C(O)C1CCCC(O)O1 = O=C1CCCC(C(=O)O)O1 + [H][H]: loss of hydrogen from the alcohol | 43 | 3
O=C(O)C1CCCC(O)O1 + C = CC1CCCC(O)O1 + O=CO: exchange of groups with methane | 25 | 16